Enthalpies of homolysis, computed (gas phase, 298.15 K, some bonds left out, from a machine-learned potential, ±0.5 kcal/mol):

**C=CCNC(=O)C(N)OC**

bond	radicals formed	enthalpy of homolysis (kcal/mol)
C-H	[CH]=CCNC(=O)C(N)OC + [H] (hydrogen atom)	111.4
N-H	C=CC[N]C(=O)C(N)OC + [H] (hydrogen atom)	110.8
C-H	C=[C]CNC(=O)C(N)OC + [H] (hydrogen atom)	109.5
N-H	C=CCNC(=O)C([NH])OC + [H] (hydrogen atom)	100.3
C-N	C=CC[NH] + COC(N)[C]=O	99.6
C-H	[CH2]OC(N)C(=O)NCC=C + [H] (hydrogen atom)	97.6
C-C	[CH]=C (vinyl radical) + [CH2]NC(=O)C(N)OC	93.3
C-H	C=CCNC(=O)[C](N)OC + [H] (hydrogen atom)	84.9
C-N	[CH2]C=C (allyl radical) + COC(N)C([NH])=O	84.0
C-C	C=CCN[C]=O + CO[CH]N	83.8
C-O	C=CCNC(=O)C(N)[O] + [CH3] (methyl radical)	82.2
C-N	C=CCNC(=O)[CH]OC + [NH2] (amino radical)	81.1
C-H	C=C[CH]NC(=O)C(N)OC + [H] (hydrogen atom)	79.6
C-O	C=CCNC(=O)[CH]N + C[O] (methoxy radical)	77.8

**NCCC=NCF**

bond	radicals formed	enthalpy of homolysis (kcal/mol)
C-F	[CH2]N=CCCN + [F] (fluorine atom)	105.1
N-H	[NH]CCC=NCF + [H] (hydrogen atom)	101.0
C-H	NCC[C]=NCF + [H] (hydrogen atom)	99.5
C-C	[CH2]CN + [CH]=NCF	94.5
C-H	N[CH]CC=NCF + [H] (hydrogen atom)	92.3
C-H	NC[CH]C=NCF + [H] (hydrogen atom)	89.5
C-N	[NH2] (amino radical) + [CH2]CC=NCF	87.4
C-H	NCCC=N[CH]F + [H] (hydrogen atom)	86.3
C-N	[N]=CCCN + [CH2]F	81.1
C-C	[CH2]N + [CH2]C=NCF	72.6

**CCc1ncccc1Br**

bond	radicals formed	enthalpy of homolysis (kcal/mol)
C-H	CCc1nc[c]cc1Br + [H] (hydrogen atom)	113.3
C-H	CCc1ncc[c]c1Br + [H] (hydrogen atom)	113.1
C-H	CCc1n[c]ccc1Br + [H] (hydrogen atom)	107.6
C-H	[CH2]Cc1ncccc1Br + [H] (hydrogen atom)	102.0
C-C	[CH2]C (ethyl radical) + Brc1[c]nccc1	100.4
C-H	C[CH]c1ncccc1Br + [H] (hydrogen atom)	87.8
C-Br	CCc1[c]cccn1 + [Br] (bromine atom)	81.6
C-C	[CH3] (methyl radical) + [CH2]c1ncccc1Br	79.1

**CCc1cc(C#N)oc1C(N)=O**

bond	radicals formed	enthalpy of homolysis (kcal/mol)
C-C	CCc1c[c]oc1C(N)=O + [C]#N	137.6
C-H	CCc1[c]c(C#N)oc1C(N)=O + [H] (hydrogen atom)	121.0
N-H	CCc1cc(C#N)oc1C([NH])=O + [H] (hydrogen atom)	114.8
C-C	[CH2]C (ethyl radical) + N#Cc1c[c]c(C(N)=O)o1	113.2
C-C	CCc1[c]oc(C#N)c1 + N[C]=O	110.9
C-H	[CH2]Cc1cc(C#N)oc1C(N)=O + [H] (hydrogen atom)	102.1
C-N	CCc1cc(C#N)oc1[C]=O + [NH2] (amino radical)	101.9
C-C	[CH3] (methyl radical) + [CH2]c1cc(C#N)oc1C(N)=O	78.6

**FC(F)(F)O[SiH2]CC1CCC1**

bond	radicals formed	enthalpy of homolysis (kcal/mol)
O-Si	[O]C(F)(F)F + [SiH2]CC1CCC1	129.9
C-F	[F] (fluorine atom) + F[C](F)O[SiH2]CC1CCC1	128.0
C-O	F[C](F)F + [O][SiH2]CC1CCC1	116.7
C-H	FC(F)(F)O[SiH2]CC1[CH]CC1 + [H] (hydrogen atom)	100.7
C-H	FC(F)(F)O[SiH2]CC1C[CH]C1 + [H] (hydrogen atom)	100.4
C-H	FC(F)(F)O[SiH2]C[C]1CCC1 + [H] (hydrogen atom)	96.8
C-H	FC(F)(F)O[SiH2][CH]C1CCC1 + [H] (hydrogen atom)	96.6
Si-H	FC(F)(F)O[SiH]CC1CCC1 + [H] (hydrogen atom)	94.5
C-Si	FC(F)(F)O[SiH2] + [CH2]C1CCC1	90.9
C-C	[CH2][SiH2]OC(F)(F)F + [CH]1CCC1	88.7

**CC(=O)SCS(C)=O**

bond	radicals formed	enthalpy of homolysis (kcal/mol)
C-H	[CH2]C(=O)SCS(C)=O + [H] (hydrogen atom)	97.7
C-H	CC(=O)S[CH]S(C)=O + [H] (hydrogen atom)	95.2
C-C	[CH3] (methyl radical) + CS(=O)CS[C]=O	84.9
C-S	CC(=O)[S] + [CH2]S(C)=O	76.9
C-S	C[C]=O (acetyl radical) + CS(=O)C[S]	75.8
C-S	CC(=O)SC[S]=O + [CH3] (methyl radical)	55.6
C-S	[CH2]SC(C)=O + C[S]=O	47.7